Bond lengths and angles (calculated, gas phase, atoms numbered as in the SMILES, hydrogens last)

**C[Si](C)(C)[C@@]1(C#N)CCC[C@@H](NC(=O)c2nn[nH]n2)C1**

bond,length (Å)
C1-Si2,1.864
Si2-C3,1.866
Si2-C4,1.863
Si2-C5,1.918
C5-C6,1.462
C6#N7,1.159
C5-C8,1.544
C8-C9,1.525
C9-C10,1.525
C10-C11,1.527
C11-N12,1.459
N12-C13,1.349
C13=O14,1.217
C13-C15,1.494
C15:N16,1.355
N16:N17,1.305
N17:N18,1.321
N18:N19,1.318
C11-C20,1.529
C20-C5,1.542
N19:C15,1.326

angle,value (degrees)
C1-Si2-C3,110.8
C1-Si2-C4,110.4
C1-Si2-C5,108.2
C3-Si2-C4,110.8
C3-Si2-C5,108.4
C4-Si2-C5,108.2
Si2-C5-C6,106.4
Si2-C5-C8,111.4
Si2-C5-C20,110.5
C6-C5-C8,109.4
C6-C5-C20,109.4
C8-C5-C20,109.7
C5-C6-N7,178.4
C5-C8-C9,111.8

**C[Si](C)(C)[C@@]1(C(=O)[C@H]2CCCc3sccc32)CCCNC1**

bond,length (Å)
C1-Si2,1.863
Si2-C3,1.869
Si2-C4,1.874
Si2-C5,1.924
C5-C6,1.527
C6=O7,1.217
C6-C8,1.528
C8-C9,1.536
C9-C10,1.525
C10-C11,1.526
C11-C12,1.498
C12:S13,1.720
S13:C14,1.715
C14:C15,1.362
C15:C16,1.429
C5-C17,1.550
C17-C18,1.526
C18-C19,1.518
C19-N20,1.458
N20-C21,1.462
C21-C5,1.533
C16-C8,1.506
C16:C12,1.368

angle,value (degrees)
C1-Si2-C3,109.1
C1-Si2-C4,109.2
C1-Si2-C5,110.0
C3-Si2-C4,107.3
C3-Si2-C5,112.5
C4-Si2-C5,108.6
Si2-C5-C6,108.5
Si2-C5-C17,106.0
Si2-C5-C21,110.6
C6-C5-C17,108.0
C6-C5-C21,114.8
C17-C5-C21,108.7
C5-C6-O7,119.1
C5-C6-C8,121.1

**C[Si](C)(C)C1(C(=O)C[C@@H]2CC[C@@H]3N[C@@H]3OCN2)CCCCC1**

bond,length (Å)
C1-Si2,1.872
Si2-C3,1.865
Si2-C4,1.871
Si2-C5,1.925
C5-C6,1.512
C6=O7,1.217
C6-C8,1.520
C8-C9,1.520
C9-C10,1.539
C10-C11,1.525
C11-C12,1.511
C12-N13,1.476
N13-C14,1.441
C14-O15,1.383
O15-C16,1.430
C16-N17,1.427
C5-C18,1.542
C18-C19,1.529
C19-C20,1.524
C20-C21,1.524
C21-C22,1.527
C22-C5,1.541
N17-C9,1.467
C14-C12,1.490

angle,value (degrees)
C1-Si2-C3,109.4
C1-Si2-C4,107.7
C1-Si2-C5,108.2
C3-Si2-C4,109.9
C3-Si2-C5,109.5
C4-Si2-C5,112.0
Si2-C5-C6,106.8
Si2-C5-C18,109.6
Si2-C5-C22,107.9
C6-C5-C18,112.9
C6-C5-C22,109.9
C18-C5-C22,109.5
C5-C6-O7,121.4
C5-C6-C8,118.2